**Computed effects of one substituent (gas phase, 298.15 K, from a machine-learned potential, ±0.02 eV)**

**Bond dissociation enthalpy**

substituent: molecule, product, bond dissociation enthalpy (eV)
bromo: BrCCc1ccccc1, BrC[CH]c1ccccc1 + [H], 3.769
tert-butyl: CC(C)(C)CCc1ccccc1, CC(C)(C)C[CH]c1ccccc1 + [H], 3.772
mercapto: SCCc1ccccc1, SC[CH]c1ccccc1 + [H], 3.812
methyl: CCCc1ccccc1, CC[CH]c1ccccc1 + [H], 3.816
aminomethyl: NCCCc1ccccc1, NCC[CH]c1ccccc1 + [H], 3.830
acetyl: CC(=O)CCc1ccccc1, CC(=O)C[CH]c1ccccc1 + [H], 3.832
methoxycarbonyl: COC(=O)CCc1ccccc1, COC(=O)C[CH]c1ccccc1 + [H], 3.899
hydroxy: OCCc1ccccc1 ((2-hydroxyethyl)benzene), OC[CH]c1ccccc1 + [H], 3.917

acetamido: COCN(C)C(=O)CNC(C)=O, COCN(C)C(=O)[CH]NC(C)=O + [H], 3.659
4-methoxyphenyl: COCN(C)C(=O)Cc1ccc(OC)cc1, COCN(C)C(=O)[CH]c1ccc(OC)cc1 + [H], 3.703
ethynyl: C#CCC(=O)N(C)COC, C#C[CH]C(=O)N(C)COC + [H], 3.801
4-pyridyl: COCN(C)C(=O)Cc1ccncc1, COCN(C)C(=O)[CH]c1ccncc1 + [H], 3.802
formyl: COCN(C)C(=O)CC=O, COCN(C)C(=O)[CH]C=O + [H], 3.984
carboxy: COCN(C)C(=O)CC(=O)O, COCN(C)C(=O)[CH]C(=O)O + [H], 4.034
acetyl: COCN(C)C(=O)CC(C)=O, COCN(C)C(=O)[CH]C(C)=O + [H], 4.143
methylsulfinyl: COCN(C)C(=O)CS(C)=O, COCN(C)C(=O)[CH]S(C)=O + [H], 4.245

**Deprotonation enthalpy**

substituent: molecule, product, deprotonation enthalpy (eV)
nitro: CCc1cccc(C(=O)OC[N+](=O)[O-])c1, CCc1cccc(C(=O)O[CH-][N+](=O)[O-])c1, 15.210
formyl: CCc1cccc(C(=O)OCC=O)c1, CCc1cccc(C(=O)O[CH-]C=O)c1, 15.321
acetyl: CCc1cccc(C(=O)OCC(C)=O)c1, CCc1cccc(C(=O)O[CH-]C(C)=O)c1, 15.463
carboxy: CCc1cccc(C(=O)OCC(=O)O)c1, CCc1cccc(C(=O)O[CH-]C(=O)O)c1, 15.586
methylsulfonyl: CCc1cccc(C(=O)OCS(C)(=O)=O)c1, CCc1cccc(C(=O)O[CH-]S(C)(=O)=O)c1, 15.639
cyano: CCc1cccc(C(=O)OCC#N)c1, CCc1cccc(C(=O)O[CH-]C#N)c1, 15.681
methoxycarbonyl: CCc1cccc(C(=O)OCC(=O)OC)c1, CCc1cccc(C(=O)O[CH-]C(=O)OC)c1, 15.719
carbamoyl: CCc1cccc(C(=O)OCC(N)=O)c1, CCc1cccc(C(=O)O[CH-]C(N)=O)c1, 15.867